Distorted molecules: computed positions (Å), relaxed positions (Å), forces (meV/Å, ±9) and work on the way back, half of force times distance (meV); atoms in the order of the SMILES, hydrogens last

# CS(=O)(=O)[C@@H]1C[C@@H]1/C=C/O

Positions:
C1 -0.066 -2.128 0.901
S2 -0.244 -1.731 -0.810
O3 1.059 -1.413 -1.325
O4 -1.025 -2.761 -1.426
C5 -1.207 -0.266 -0.786
C6 -0.915 0.867 -1.793
C7 -0.642 1.055 -0.287
C8 0.716 1.185 0.281
C9 0.942 1.890 1.390
O10 2.151 2.085 1.980
H11 0.523 -3.040 0.943
H12 0.448 -1.310 1.399
H13 -1.052 -2.295 1.326
H14 -2.250 -0.477 -0.599
H15 0.039 0.659 -2.344
H16 -1.666 1.324 -2.254
H17 -1.391 1.661 0.208
H18 1.532 0.692 -0.235
H19 0.155 2.393 1.935
H20 2.828 1.647 1.457

Relaxed positions:
C1 -0.066 -2.128 0.901
S2 -0.244 -1.731 -0.810
O3 1.059 -1.413 -1.325
O4 -1.025 -2.761 -1.426
C5 -1.207 -0.266 -0.786
C6 -0.849 0.827 -1.753
C7 -0.642 1.055 -0.287
C8 0.716 1.185 0.281
C9 0.942 1.890 1.390
O10 2.151 2.085 1.980
H11 0.523 -3.040 0.943
H12 0.448 -1.310 1.399
H13 -1.052 -2.295 1.326
H14 -2.250 -0.477 -0.599
H15 0.039 0.659 -2.344
H16 -1.666 1.324 -2.254
H17 -1.391 1.661 0.208
H18 1.532 0.692 -0.235
H19 0.155 2.393 1.935
H20 2.828 1.647 1.457

Forces:
C1 -40 68 16
S2 16 42 -226
O3 -12 -3 18
O4 19 -9 20
C5 -224 877 -471
C6 5028 -2994 2785
C7 -656 -22 -759
C8 8 38 -221
C9 16 18 -11
O10 -12 -17 -1
H11 10 -12 -25
H12 -2 -5 3
H13 -4 -4 4
H14 0 -62 143
H15 -1200 397 278
H16 -2944 1733 -1704
H17 16 -56 139
H18 -5 4 9
H19 -7 2 3
H20 -8 3 1

Work:
C1 0
S2 0
O3 0
O4 0
C5 0
C6 282
C7 0
C8 0
C9 0
O10 0
H11 0
H12 0
H13 0
H14 0
H15 0
H16 0
H17 0
H18 0
H19 0
H20 0

Sum of the work: 282 meV. Energy above the relaxed shape: 265 meV

# C=C(CO/C=C/S)Cc1ccccc1

Positions:
C1 1.367 2.256 1.739
C2 0.804 1.082 1.470
C3 1.589 0.169 0.679
O4 1.510 -1.055 1.024
C5 1.942 -2.286 0.408
C6 2.561 -2.118 -0.635
S7 3.207 -3.591 -1.477
C8 -0.779 0.753 1.617
C9 -1.448 0.645 0.274
C10 -1.732 1.740 -0.495
C11 -2.393 1.767 -1.610
C12 -2.889 0.504 -2.021
C13 -2.438 -0.801 -1.349
C14 -1.805 -0.542 -0.148
H15 2.456 2.331 1.827
H16 0.712 2.819 2.533
H17 2.713 0.489 0.566
H18 1.053 0.036 -0.619
H19 1.746 -3.110 0.893
H20 2.703 -1.189 -1.224
H21 2.798 -4.476 -0.787
H22 -0.846 -0.081 2.162
H23 -1.311 1.630 2.338
H24 -1.427 2.645 -0.104
H25 -2.636 2.527 -2.284
H26 -3.188 0.427 -3.084
H27 -2.713 -1.560 -1.805
H28 -1.422 -1.443 0.335

Relaxed positions:
C1 1.356 2.187 1.890
C2 0.759 1.101 1.398
C3 1.513 0.128 0.547
O4 1.348 -1.169 1.109
C5 1.907 -2.191 0.413
C6 2.589 -2.108 -0.731
S7 3.291 -3.479 -1.584
C8 -0.701 0.801 1.618
C9 -1.453 0.682 0.314
C10 -1.791 1.826 -0.408
C11 -2.453 1.728 -1.625
C12 -2.781 0.478 -2.141
C13 -2.444 -0.669 -1.432
C14 -1.783 -0.566 -0.212
H15 2.410 2.371 1.726
H16 0.806 2.915 2.468
H17 2.575 0.383 0.507
H18 1.109 0.126 -0.472
H19 1.735 -3.135 0.914
H20 2.766 -1.170 -1.234
H21 2.915 -4.418 -0.709
H22 -0.788 -0.137 2.168
H23 -1.136 1.590 2.232
H24 -1.530 2.800 -0.012
H25 -2.714 2.624 -2.172
H26 -3.296 0.399 -3.088
H27 -2.694 -1.643 -1.827
H28 -1.514 -1.458 0.338

Forces:
C1 -1402 760 4053
C2 -2579 372 -704
C3 1948 1646 -7112
O4 -1477 -7660 4567
C5 -2675 7525 3826
C6 4341 -961 -8028
S7 2206 4750 -3840
C8 1500 6030 -116
C9 707 2167 2119
C10 1842 1656 3444
C11 -3083 -3974 -3378
C12 2150 -3063 -741
C13 110 12537 1859
C14 -172 -6003 -1486
H15 -474 363 -569
H16 1505 -172 -1946
H17 -1875 -11 -62
H18 1406 1488 2720
H19 -1222 -3699 2819
H20 -12 -792 817
H21 -2128 -3788 3525
H22 -411 -3393 1783
H23 1553 -2095 -2097
H24 916 1927 862
H25 72 1638 -258
H26 -509 -83 850
H27 -2066 -7423 -3437
H28 -169 261 531

Work:
C1 287
C2 87
C3 362
O4 750
C5 414
C6 441
S7 564
C8 203
C9 81
C10 167
C11 195
C12 200
C13 750
C14 118
H15 47
H16 126
H17 132
H18 306
H19 83
H20 -12
H21 -97
H22 88
H23 289
H24 142
H25 62
H26 27
H27 326
H28 7

Sum of the work: 6145 meV. Energy above the relaxed shape: 6381 meV

# C#CCO/C=C/C(C)(C)C

Positions:
C1 -2.306 1.021 -2.799
C2 -1.033 0.808 -2.970
C3 0.386 0.626 -2.892
O4 0.981 1.457 -2.063
C5 0.901 0.990 -0.555
C6 0.130 -0.094 -0.301
C7 0.263 -0.485 1.271
C8 1.073 0.542 2.231
C9 0.705 -1.813 1.380
C10 -1.331 -0.481 1.639
H11 -3.328 0.932 -2.849
H12 0.570 -0.269 -2.909
H13 0.644 1.047 -3.933
H14 1.491 1.645 -0.074
H15 -0.361 -0.612 -0.884
H16 1.074 0.109 3.147
H17 1.991 0.664 1.816
H18 0.504 1.635 2.114
H19 1.920 -1.823 1.030
H20 0.712 -2.241 2.393
H21 0.106 -2.522 0.663
H22 -1.359 -0.735 2.671
H23 -1.757 0.519 1.618
H24 -1.898 -1.153 1.038

Relaxed positions:
C1 -2.358 0.942 -2.923
C2 -1.159 0.826 -2.941
C3 0.300 0.692 -2.988
O4 0.965 1.482 -2.023
C5 0.887 1.060 -0.727
C6 0.225 0.005 -0.252
C7 0.200 -0.417 1.196
C8 0.987 0.524 2.101
C9 0.792 -1.826 1.302
C10 -1.259 -0.456 1.661
H11 -3.414 1.049 -2.901
H12 0.581 -0.358 -2.873
H13 0.664 1.045 -3.949
H14 1.462 1.722 -0.098
H15 -0.366 -0.614 -0.918
H16 0.931 0.174 3.131
H17 2.039 0.562 1.816
H18 0.583 1.536 2.068
H19 1.837 -1.828 0.996
H20 0.730 -2.191 2.329
H21 0.249 -2.524 0.662
H22 -1.324 -0.815 2.689
H23 -1.707 0.536 1.610
H24 -1.848 -1.125 1.031

Forces:
C1 8311 -1371 -1074
C2 -8900 978 1640
C3 -2790 9400 -4899
O4 2021 911 5871
C5 -3267 -2667 -6743
C6 8125 7098 9163
C7 -4402 4130 -1357
C8 -5354 2089 -4383
C9 4028 -4510 -1700
C10 2342 1285 711
H11 -1626 153 -34
H12 2647 -9770 476
H13 327 -882 1027
H14 1625 1692 1982
H15 -4806 -4953 -5618
H16 6 -733 2912
H17 2929 275 -799
H18 1432 -2884 873
H19 -3138 -373 759
H20 -222 173 -246
H21 1279 1112 1365
H22 -408 -722 998
H23 94 106 -487
H24 -257 -541 -435

Work:
C1 -95
C2 593
C3 665
O4 113
C5 509
C6 962
C7 330
C8 496
C9 271
C10 108
H11 80
H12 458
H13 -4
H14 18
H15 112
H16 -48
H17 56
H18 179
H19 118
H20 10
H21 90
H22 31
H23 5
H24 -12

Sum of the work: 5046 meV. Energy above the relaxed shape: 5082 meV

# C/C(O)=C/c1ccc(C)cc1

Positions:
C1 2.922 -2.326 1.936
C2 1.867 -1.576 0.946
O3 2.181 -1.736 -0.251
C4 1.068 -0.718 1.460
C5 0.010 -0.074 0.543
C6 0.718 0.691 -0.491
C7 -0.327 1.423 -1.531
C8 -1.665 1.277 -1.118
C9 -2.655 2.008 -2.043
C10 -2.248 0.649 -0.255
C11 -1.345 0.028 0.730
H12 2.744 -3.434 1.781
H13 3.923 -2.055 1.874
H14 2.560 -2.206 2.952
H15 1.650 -1.324 -0.903
H16 0.669 -0.754 2.471
H17 1.692 0.913 -0.672
H18 0.108 2.002 -2.288
H19 -2.208 2.274 -2.941
H20 -3.544 1.592 -2.258
H21 -3.030 3.041 -1.758
H22 -3.247 0.645 0.126
H23 -1.809 -0.427 1.616

Relaxed positions:
C1 2.848 -2.296 1.972
C2 1.977 -1.527 1.042
O3 2.334 -1.738 -0.256
C4 0.951 -0.752 1.428
C5 0.057 -0.014 0.522
C6 0.531 0.718 -0.571
C7 -0.348 1.384 -1.422
C8 -1.722 1.359 -1.203
C9 -2.670 2.099 -2.104
C10 -2.193 0.647 -0.099
C11 -1.324 -0.025 0.747
H12 2.766 -3.363 1.763
H13 3.891 -2.014 1.829
H14 2.568 -2.109 3.004
H15 1.693 -1.301 -0.827
H16 0.725 -0.727 2.485
H17 1.597 0.804 -0.738
H18 0.047 1.944 -2.261
H19 -2.204 2.332 -3.059
H20 -3.565 1.508 -2.297
H21 -2.988 3.037 -1.648
H22 -3.258 0.616 0.097
H23 -1.715 -0.577 1.592

Forces:
C1 -4545 -1594 -813
C2 4600 -1896 5701
O3 2454 -2141 -4552
C4 -6470 2284 1053
C5 4529 1753 -686
C6 -9078 1482 -2935
C7 3364 -3990 6291
C8 2000 7710 -11590
C9 1718 3515 1192
C10 -546 -6996 11839
C11 -1731 -696 -453
H12 736 1089 -207
H13 1603 552 -591
H14 77 465 118
H15 -1161 832 -647
H16 1007 -139 166
H17 2832 -32 105
H18 -155 765 -1000
H19 980 41 -1959
H20 -2802 -2439 -537
H21 857 -899 755
H22 -659 320 -876
H23 391 15 -373

Work:
C1 130
C2 480
O3 201
C4 323
C5 166
C6 986
C7 385
C8 752
C9 111
C10 915
C11 -4
H12 49
H13 -1
H14 26
H15 -40
H16 27
H17 -136
H18 -31
H19 119
H20 142
H21 61
H22 12
H23 22

Sum of the work: 4695 meV. Energy above the relaxed shape: 4861 meV

# FC(F)/C=C/C=C/C=C/[C@@H]1CO1

Positions:
F1 5.190 -2.015 -1.459
C2 4.751 -1.024 -0.610
F3 5.697 -0.098 -0.725
C4 3.459 -0.546 -1.091
C5 2.342 -0.616 -0.243
C6 1.089 -0.109 -0.658
C7 -0.063 -0.153 0.180
C8 -1.325 0.340 -0.198
C9 -2.384 0.248 0.677
C10 -3.709 0.752 0.305
C11 -4.612 1.290 1.319
O12 -4.839 -0.014 0.737
H13 4.732 -1.448 0.368
H14 3.370 -0.159 -2.100
H15 2.478 -1.004 0.722
H16 0.945 0.262 -1.614
H17 0.124 -0.553 1.162
H18 -1.481 0.692 -1.167
H19 -2.227 -0.127 1.674
H20 -3.802 1.115 -0.725
H21 -4.328 1.292 2.333
H22 -5.398 2.004 1.068

Relaxed positions:
F1 5.188 -2.061 -1.458
C2 4.757 -1.067 -0.631
F3 5.691 -0.078 -0.708
C4 3.434 -0.565 -1.072
C5 2.365 -0.594 -0.265
C6 1.052 -0.122 -0.643
C7 -0.009 -0.161 0.186
C8 -1.330 0.305 -0.175
C9 -2.379 0.268 0.659
C10 -3.714 0.757 0.296
C11 -4.633 1.276 1.314
O12 -4.819 -0.029 0.773
H13 4.754 -1.452 0.388
H14 3.380 -0.177 -2.081
H15 2.471 -0.995 0.738
H16 0.934 0.279 -1.644
H17 0.115 -0.564 1.186
H18 -1.459 0.703 -1.176
H19 -2.271 -0.140 1.658
H20 -3.834 1.111 -0.722
H21 -4.309 1.302 2.347
H22 -5.382 2.005 1.028

Forces:
F1 -86 -519 0
C2 111 -964 -1550
F3 769 1207 436
C4 -2751 21 1886
C5 2558 855 -3113
C6 -3168 -824 3296
C7 3816 74 -1744
C8 -1643 -976 2552
C9 942 594 -1349
C10 -102 162 -476
C11 -1147 -106 -1107
O12 178 165 398
H13 16 -61 836
H14 154 -23 116
H15 -4 -477 1220
H16 66 717 -1815
H17 -375 -79 332
H18 -161 620 -1415
H19 -71 -149 159
H20 63 -54 394
H21 425 -136 1054
H22 412 -46 -109

Work:
F1 12
C2 37
F3 13
C4 52
C5 73
C6 89
C7 98
C8 51
C9 20
C10 3
C11 16
O12 8
H13 9
H14 2
H15 8
H16 33
H17 6
H18 8
H19 1
H20 0
H21 11
H22 5

Sum of the work: 554 meV. Energy above the relaxed shape: 567 meV